Calculated geometry (isolated molecules, Å, at the energy minimum):

O=S(=O)(NC#Cc1cc(O)ccn1)[C@]12CCCS[C@@H]1SCCC2, C15H18N2O3S3:

41
O=S(=O)(NC#Cc1cc(O)ccn1)[C@]12CCCS[C@@H]1SCCC2 C15H18N2O3S3
H 3.770 -0.893 -2.850
C 1.136 -1.983 0.480
H 3.132 -0.230 0.952
C -0.037 -1.340 1.206
C 0.383 -0.164 2.070
H 5.193 -0.043 -0.283
H -0.494 0.314 2.505
N -3.107 0.741 1.569
C -4.287 2.009 -0.110
O -6.487 2.850 0.394
H -0.806 -1.027 0.503
H 3.588 -2.281 -0.149
H -4.104 0.445 3.337
S 0.790 -0.760 -1.970
O -0.280 -1.699 -1.906
C 2.410 0.163 0.228
H 5.334 0.693 -1.879
S 1.205 1.153 1.140
H 0.808 -2.879 -0.044
C 4.160 -1.123 -1.864
C 1.888 -1.080 -0.514
C 3.109 -1.873 -1.044
S 3.319 1.313 -0.827
C -5.370 2.169 0.742
H 2.748 -2.729 -1.618
H 0.750 1.501 -1.980
N 0.095 0.741 -1.851
H 1.047 -0.488 2.874
C 4.658 0.158 -1.213
H -6.148 1.703 2.690
C -1.024 0.963 -1.135
H -0.493 -2.092 1.854
H 1.881 -2.294 1.221
C -4.173 0.901 2.358
H 5.014 -1.793 -1.993
C -3.179 1.292 0.347
C -2.041 1.120 -0.506
C -5.318 1.599 2.008
O 1.607 -0.664 -3.134
H -6.389 3.186 -0.499
H -4.286 2.419 -1.110

Rotational constants (GHz): 0.497, 0.114, 0.110

C=CCCN(C)/C=C\c1ccco1, C11H15NO:

28
C=CCCN(C)/C=C\c1ccco1 C11H15NO
C -1.308 1.636 0.188
C 0.368 -3.505 -1.715
H 2.203 2.074 -0.560
H 2.574 0.581 0.327
H -2.723 1.509 4.367
H -2.151 2.265 -0.061
C 0.054 -2.240 -1.437
C -0.458 1.301 -0.799
C -2.035 1.186 3.609
H 2.159 -0.500 -1.673
H 0.360 -0.230 1.886
H 1.389 1.719 0.975
H 1.344 0.731 -2.645
H -0.634 -0.249 4.445
C -0.989 0.323 3.606
H 0.229 -4.293 -0.989
N 0.719 0.552 -0.632
H -0.344 -1.985 -0.462
C 1.779 1.276 0.063
C 0.232 -1.106 -2.398
H 0.611 -1.483 -3.350
H -0.737 -0.642 -2.600
O -2.205 1.735 2.380
H -0.690 1.624 -1.812
H 0.769 -3.784 -2.680
C 1.190 -0.041 -1.875
C -1.240 1.209 1.563
C -0.465 0.338 2.277

Rotational constants (GHz): 1.324, 0.428, 0.382

CSc1cccnc1C, C7H9NS:

18
CSc1cccnc1C C7H9NS
H -0.533 1.861 1.787
H 0.577 1.828 3.169
C 0.180 1.766 -1.218
H -0.317 2.019 -2.149
C -0.849 -1.700 -1.706
C 0.122 1.230 2.383
N -0.686 -0.386 -1.878
H -0.447 0.419 2.829
C -0.337 -2.405 -0.628
C 0.375 -1.698 0.331
C 0.007 0.299 -0.961
H -0.246 2.364 -0.412
H -0.492 -3.470 -0.542
C 0.550 -0.328 0.175
S 1.479 0.576 1.382
H -1.416 -2.208 -2.476
H 0.798 -2.192 1.195
H 1.235 2.026 -1.281

Rotational constants (GHz): 2.401, 1.128, 0.863

C=CC[C@@H](F)OC(C)=O, C6H9FO2:

18
C=CC[C@@H](F)OC(C)=O C6H9FO2
F 2.405 -0.220 -0.073
H 0.169 -0.568 3.461
C -0.735 1.168 -1.406
O 0.525 -2.423 1.001
C 0.721 1.086 -1.067
H -1.413 -0.722 2.712
H -0.545 1.191 -3.506
C -0.449 -1.210 2.838
H -0.578 -2.179 3.305
H 1.018 1.920 -0.429
C -1.208 1.210 -2.650
H 0.806 -1.091 -0.877
H 1.327 1.117 -1.972
C 0.203 -1.385 1.503
O 0.386 -0.170 0.904
H -1.423 1.189 -0.570
H -2.268 1.272 -2.845
C 1.057 -0.186 -0.329

Rotational constants (GHz): 2.503, 0.959, 0.807

CSc1ccc(C(C)=O)nc1, C8H9NOS:

20
CSc1ccc(C(C)=O)nc1 C8H9NOS
H -0.541 -3.891 0.677
H -2.232 0.454 0.109
H 2.570 -0.331 -0.170
H 0.606 -4.648 1.793
C -0.674 -0.985 0.523
C 0.162 3.478 -1.472
H -1.341 -1.731 0.926
H 0.688 3.053 -2.325
O -2.021 2.712 -0.894
C 0.699 -1.210 0.442
C -0.829 2.486 -0.936
S 1.519 -2.669 0.955
C -0.300 1.174 -0.443
N 1.023 0.971 -0.522
H -0.361 -3.271 2.344
C -1.177 0.226 0.071
C 0.155 -3.706 1.492
H 0.920 3.695 -0.721
H -0.365 4.381 -1.760
C 1.499 -0.189 -0.092

Rotational constants (GHz): 3.046, 0.465, 0.406

C=CC[C@@H]1N[C@@H]1CC=C, C8H13N:

22
C=CC[C@@H]1N[C@@H]1CC=C C8H13N
C -2.332 0.183 1.765
H -2.062 1.085 -0.149
C 3.634 0.306 -1.882
H -0.671 1.211 0.930
H 0.557 -1.435 -1.500
C -3.633 0.452 1.855
H 1.110 1.027 -1.780
H 4.662 -0.024 -1.844
H -1.587 -1.396 -0.392
C 2.794 0.080 -0.874
C -0.859 -0.680 -0.025
N 0.318 -1.242 0.660
H -4.211 0.158 2.720
H 1.185 1.174 -0.023
H 0.288 -2.254 0.639
C -1.470 0.549 0.596
H -1.836 -0.350 2.568
C 0.456 -0.704 -0.705
H 3.314 0.833 -2.772
C 1.355 0.495 -0.859
H 3.139 -0.453 0.005
H -4.152 0.982 1.066

Rotational constants (GHz): 5.672, 0.620, 0.596